Distorted molecules, calculated forces (eV/Å, ±0.009) and positions (Å). Atoms in the order of the SMILES, hydrogens last

## C(/C=C/c1ccncc1)=N/Oc1ccccc1

Energy above the relaxed shape: 6.955 eV

atom Fx Fy Fz x y z
C1 -3.100 0.110 4.067 0.508 1.730 -0.672
C2 2.981 -1.370 -3.698 -0.526 1.174 0.419
C3 -0.751 -2.147 1.649 -1.368 1.967 1.025
C4 1.033 9.918 -0.535 -2.348 1.398 1.990
C5 0.931 -6.800 0.831 -2.447 0.230 2.513
C6 -1.905 -6.897 2.041 -3.327 0.021 3.532
N7 -0.237 -7.704 1.100 -4.123 0.888 4.182
C8 -0.997 15.169 -1.690 -3.794 1.980 3.822
C9 0.131 -2.251 -0.258 -2.964 2.491 2.755
N10 1.074 -2.722 -1.352 1.264 1.040 -1.356
O11 1.936 4.648 -0.904 1.068 -0.471 -1.161
C12 -9.931 -8.746 5.878 2.107 -0.991 -1.946
C13 0.652 7.330 -0.598 2.881 -0.593 -2.850
C14 4.445 -5.369 -4.329 3.711 -1.354 -3.483
C15 1.394 -0.445 -0.395 3.538 -2.755 -3.420
C16 -1.505 -1.336 0.032 2.592 -3.273 -2.502
C17 5.643 1.965 -0.637 1.596 -2.511 -1.821
H18 -0.220 0.028 0.136 0.635 2.799 -0.814
H19 -0.249 1.470 -0.316 -0.524 0.050 0.508
H20 -0.276 1.810 -0.553 -1.107 2.963 1.191
H21 -1.346 1.332 0.426 -1.791 -0.650 2.172
H22 0.983 3.568 -0.924 -3.557 -1.191 3.865
H23 1.969 -2.834 -0.920 -4.473 2.991 4.313
H24 -0.742 -2.130 0.495 -2.747 3.602 2.541
H25 0.499 0.508 -0.268 2.882 0.474 -2.946
H26 -0.952 -0.291 0.369 4.541 -0.942 -4.100
H27 -1.275 2.283 1.392 4.182 -3.569 -4.008
H28 -0.611 0.612 0.255 2.660 -4.377 -2.459
H29 0.426 0.294 -1.295 1.010 -2.833 -0.925

## C[S@](=O)[C@H]1COC(=O)C1

Energy above the relaxed shape: 0.299 eV

atom Fx Fy Fz x y z
C1 -1.700 -0.994 -1.828 1.777 1.818 0.157
S2 -1.396 0.622 0.822 1.459 0.211 0.909
O3 0.841 -0.669 -0.774 2.127 -0.829 0.137
C4 -0.417 0.256 2.504 -0.307 0.093 0.396
C5 -1.125 0.603 -0.756 -0.520 0.091 -1.069
O6 -0.175 -0.956 0.879 -1.685 -0.706 -1.329
C7 -2.126 -0.900 0.255 -1.877 -1.564 -0.274
O8 1.746 1.392 -0.456 -2.798 -2.366 -0.219
C9 0.055 0.469 -0.122 -0.885 -1.276 0.834
H10 0.241 -0.150 -0.054 1.086 2.568 0.554
H11 0.175 0.464 1.191 1.633 1.653 -0.955
H12 1.507 0.566 0.340 2.782 2.024 0.347
H13 0.429 -0.482 -0.559 -0.854 0.907 0.936
H14 0.961 -0.163 -0.605 0.291 -0.379 -1.564
H15 0.426 0.014 -0.078 -0.777 1.068 -1.473
H16 0.311 0.239 -0.786 -1.361 -1.344 1.834
H17 0.248 -0.310 0.027 -0.104 -2.023 0.770

## Cc1ccc([C@H]2O[C@H]2O)cc1

Energy above the relaxed shape: 1.645 eV

atom Fx Fy Fz x y z
C1 5.787 -2.528 2.880 1.232 1.401 -2.849
C2 1.286 -1.072 -0.853 0.576 0.841 -1.632
C3 -0.126 5.212 -2.005 0.219 1.638 -0.594
C4 -1.581 -0.788 5.041 -0.511 1.229 0.440
C5 2.151 0.192 -3.253 -0.732 -0.139 0.701
C6 -0.363 -1.025 1.455 -1.320 -0.625 1.919
O7 -0.414 -0.051 -0.329 -1.600 -2.041 2.029
C8 -3.105 1.466 0.335 -0.564 -1.560 2.849
O9 2.059 -2.186 3.800 0.632 -1.954 2.553
C10 -1.648 -0.885 2.157 -0.190 -0.975 -0.335
C11 -0.822 3.629 1.675 0.419 -0.533 -1.461
H12 -1.149 -0.825 -0.014 2.086 2.116 -2.592
H13 -0.597 0.311 0.627 1.748 0.630 -3.474
H14 -4.060 3.139 -3.634 0.652 1.890 -3.437
H15 0.197 -2.398 0.549 0.288 2.804 -0.773
H16 0.310 -0.514 -1.581 -0.807 1.907 1.309
H17 -0.103 0.153 0.419 -2.123 -0.006 2.281
H18 0.205 0.287 -1.057 -0.775 -1.630 3.942
H19 0.955 1.175 -3.763 0.952 -1.740 1.742
H20 -0.022 -0.611 0.273 -0.388 -2.023 -0.270
H21 1.041 -2.680 -2.718 0.659 -1.117 -2.230